Molecules in contact, calculated (isolated molecules, best geometry found, against the relaxed molecules far apart, from a machine-learned potential, ±0.1 kcal/mol):

pair: binding energy (kcal/mol) | closest contact
C=CCSC with hydrogen bromide (Br): 6.2 | S···H 2.20 Å